**Proton affinities (calculated, isolated molecules, 298.15 K, machine-learned potential, ±0.03 eV)**

COc1cc(CN)c(Cc2ccccc2)o1:

| ion formed | atom | proton affinity (eV) |
| --- | --- | --- |
| COc1cc(C[NH3+])c(Cc2ccccc2)o1 | N | 10.074 |
| C[OH+]c1cc(CN)c(Cc2ccccc2)o1 | O | 8.032 |

COc1cc(N(C)C)oc1-c1ccccc1:

| ion formed | atom | proton affinity (eV) |
| --- | --- | --- |
| COc1cc([NH+](C)C)oc1-c1ccccc1 | N | 9.461 |
| C[OH+]c1cc(N(C)C)oc1-c1ccccc1 | O | 8.376 |

COc1cc(S)c(C(N)=O)o1:

| ion formed | atom | proton affinity (eV) |
| --- | --- | --- |
| COc1cc(S)c(C(N)=[OH+])o1 | O | 9.473 |
| C[OH+]c1cc(S)c(C(N)=O)o1 | O | 7.406 |